# Bond strengths of CC(=O)c1ccnc(Cl)n1, calculated (isolated molecules, 298.15 K, machine-learned potential, ±0.5 kcal/mol)

bond  radicals formed                               bond dissociation enthalpy (kcal/mol)
C-H   CC(=O)c1[c]cnc(Cl)n1 + [H] (hydrogen atom)    117.3
C-H   CC(=O)c1c[c]nc(Cl)n1 + [H] (hydrogen atom)    108.0
C-H   [CH2]C(=O)c1ccnc(Cl)n1 + [H] (hydrogen atom)  95.3
C-Cl  CC(=O)c1ccn[c]n1 + [Cl] (chlorine atom)       93.5
C-C   C[C]=O (acetyl radical) + Clc1n[c]ccn1        92.9
C-C   [CH3] (methyl radical) + O=[C]c1ccnc(Cl)n1    90.3